# Electron affinities of radicals (computed, isolated molecules, 298.15 K, ±0.5 kcal/mol)

{"radical": "O=C(O)[CH]Nc1ccc(F)cc1", "anion": "O=C(O)[CH-]Nc1ccc(F)cc1", "electron_affinity_kcal_per_mol": 35.0}
{"radical": "O=C(O)[CH]NS", "anion": "O=C(O)[CH-]NS", "electron_affinity_kcal_per_mol": 36.9}
{"radical": "O=C(O)[CH]Nc1ccc(Cl)cc1", "anion": "O=C(O)[CH-]Nc1ccc(Cl)cc1", "electron_affinity_kcal_per_mol": 37.5}
{"radical": "O=C(O)CN[S]", "anion": "O=C(O)CN[S-]", "electron_affinity_kcal_per_mol": 49.5}
{"radical": "O=C(O)[CH]N[N+](=O)[O-]", "anion": "O=C(O)[CH-]N[N+](=O)[O-]", "electron_affinity_kcal_per_mol": 54.0}
{"radical": "O=C(O)C[N]c1ccc(F)cc1", "anion": "O=C(O)C[N-]c1ccc(F)cc1", "electron_affinity_kcal_per_mol": 58.9}
{"radical": "O=C(O)C[N]c1ccc(Cl)cc1", "anion": "O=C(O)C[N-]c1ccc(Cl)cc1", "electron_affinity_kcal_per_mol": 62.5}
{"radical": "[O]C(=O)CN[N+](=O)[O-]", "anion": "O=C([O-])CN[N+](=O)[O-]", "electron_affinity_kcal_per_mol": 102.0}